Calculated positions (Å), molecules relaxed and distorted. Atoms in the order of the SMILES, hydrogens last

**CC(=O)CCN(C)[N+](=O)[O-]**

Relaxed:
| atom | x (Å) | y (Å) | z (Å) |
| --- | --- | --- | --- |
| C1 | 2.902 | -0.641 | -0.126 |
| C2 | 1.570 | -0.337 | 0.501 |
| O3 | 1.060 | -1.069 | 1.322 |
| C4 | 0.896 | 0.945 | 0.061 |
| C5 | -0.560 | 1.007 | 0.479 |
| N6 | -1.362 | -0.005 | -0.200 |
| C7 | -2.104 | -1.004 | 0.548 |
| N8 | -1.888 | 0.360 | -1.401 |
| O9 | -1.383 | 1.332 | -1.958 |
| O10 | -2.798 | -0.324 | -1.849 |
| H11 | 3.355 | -1.500 | 0.356 |
| H12 | 2.757 | -0.845 | -1.187 |
| H13 | 3.560 | 0.224 | -0.053 |
| H14 | 0.985 | 1.064 | -1.019 |
| H15 | 1.448 | 1.776 | 0.509 |
| H16 | -0.648 | 0.797 | 1.542 |
| H17 | -0.972 | 1.992 | 0.270 |
| H18 | -1.481 | -1.277 | 1.393 |
| H19 | -2.271 | -1.876 | -0.074 |
| H20 | -3.067 | -0.620 | 0.886 |

15.1 kJ/mol higher:
| atom | x (Å) | y (Å) | z (Å) |
| --- | --- | --- | --- |
| C1 | 2.902 | -0.641 | -0.126 |
| C2 | 1.570 | -0.337 | 0.501 |
| O3 | 1.060 | -1.069 | 1.322 |
| C4 | 0.896 | 0.945 | 0.061 |
| C5 | -0.560 | 1.007 | 0.479 |
| N6 | -1.362 | -0.005 | -0.200 |
| C7 | -2.104 | -1.004 | 0.548 |
| N8 | -1.888 | 0.360 | -1.401 |
| O9 | -1.383 | 1.332 | -1.958 |
| O10 | -2.798 | -0.324 | -1.849 |
| H11 | 3.355 | -1.500 | 0.356 |
| H12 | 2.757 | -0.845 | -1.187 |
| H13 | 3.560 | 0.224 | -0.053 |
| H14 | 0.985 | 1.064 | -1.019 |
| H15 | 1.448 | 1.776 | 0.509 |
| H16 | -0.648 | 0.797 | 1.542 |
| H17 | -0.972 | 1.992 | 0.270 |
| H18 | -1.531 | -1.255 | 1.325 |
| H19 | -2.271 | -1.876 | -0.074 |
| H20 | -3.067 | -0.620 | 0.886 |

**CS/C=C/C=N/C#N**

188.0 kJ/mol higher:
| atom | x (Å) | y (Å) | z (Å) |
| --- | --- | --- | --- |
| C1 | 2.172 | 2.307 | -0.696 |
| S2 | 1.698 | 2.085 | 1.010 |
| C3 | 0.389 | 0.466 | 0.175 |
| C4 | -0.419 | -0.314 | 0.921 |
| C5 | -1.224 | -1.320 | 0.292 |
| N6 | -2.006 | -2.076 | 0.989 |
| C7 | -2.727 | -2.990 | 0.322 |
| N8 | -3.389 | -3.808 | -0.174 |
| H9 | 1.427 | 2.706 | -1.378 |
| H10 | 2.743 | 1.515 | -1.172 |
| H11 | 2.848 | 3.105 | -0.399 |
| H12 | 0.428 | 0.328 | -0.901 |
| H13 | -0.489 | -0.209 | 1.996 |
| H14 | -1.150 | -1.423 | -0.791 |

Relaxed:
| atom | x (Å) | y (Å) | z (Å) |
| --- | --- | --- | --- |
| C1 | 2.172 | 2.307 | -0.696 |
| S2 | 1.396 | 1.711 | 0.817 |
| C3 | 0.389 | 0.466 | 0.175 |
| C4 | -0.419 | -0.314 | 0.921 |
| C5 | -1.224 | -1.320 | 0.292 |
| N6 | -2.006 | -2.076 | 0.989 |
| C7 | -2.727 | -2.990 | 0.322 |
| N8 | -3.389 | -3.808 | -0.174 |
| H9 | 1.427 | 2.706 | -1.378 |
| H10 | 2.743 | 1.515 | -1.172 |
| H11 | 2.848 | 3.105 | -0.399 |
| H12 | 0.428 | 0.328 | -0.901 |
| H13 | -0.489 | -0.209 | 1.996 |
| H14 | -1.150 | -1.423 | -0.791 |

**NC/C=C\[C@@H](C=O)c1cccs1**

Relaxed:
| atom | x (Å) | y (Å) | z (Å) |
| --- | --- | --- | --- |
| N1 | 1.564 | 1.475 | -1.489 |
| C2 | 1.098 | 0.187 | -2.014 |
| C3 | 1.573 | -1.008 | -1.238 |
| C4 | 0.861 | -1.675 | -0.325 |
| C5 | -0.558 | -1.338 | 0.055 |
| C6 | -1.185 | -2.405 | 0.941 |
| O7 | -0.642 | -3.425 | 1.279 |
| C8 | -0.709 | -0.005 | 0.737 |
| C9 | -1.571 | 1.010 | 0.422 |
| C10 | -1.454 | 2.128 | 1.292 |
| C11 | -0.509 | 1.936 | 2.257 |
| S12 | 0.246 | 0.405 | 2.111 |
| H13 | 1.267 | 1.567 | -0.524 |
| H14 | 2.575 | 1.496 | -1.478 |
| H15 | 1.437 | 0.111 | -3.048 |
| H16 | 0.010 | 0.218 | -2.042 |
| H17 | 2.599 | -1.317 | -1.406 |
| H18 | 1.303 | -2.507 | 0.208 |
| H19 | -1.198 | -1.294 | -0.834 |
| H20 | -2.211 | -2.165 | 1.274 |
| H21 | -2.250 | 0.960 | -0.417 |
| H22 | -2.037 | 3.031 | 1.201 |
| H23 | -0.209 | 2.613 | 3.040 |

111.0 kJ/mol higher:
| atom | x (Å) | y (Å) | z (Å) |
| --- | --- | --- | --- |
| N1 | 1.571 | 1.449 | -1.459 |
| C2 | 1.147 | 0.186 | -2.017 |
| C3 | 1.536 | -1.014 | -1.238 |
| C4 | 0.815 | -1.705 | -0.351 |
| C5 | -0.556 | -1.345 | 0.044 |
| C6 | -1.111 | -2.402 | 0.945 |
| O7 | -0.616 | -3.428 | 1.227 |
| C8 | -0.694 | 0.009 | 0.704 |
| C9 | -1.598 | 1.036 | 0.421 |
| C10 | -1.483 | 2.057 | 1.318 |
| C11 | -0.493 | 1.996 | 2.262 |
| S12 | 0.205 | 0.446 | 2.060 |
| H13 | 1.297 | 1.611 | -0.471 |
| H14 | 2.544 | 1.481 | -1.476 |
| H15 | 1.427 | 0.102 | -2.985 |
| H16 | 0.076 | 0.289 | -2.046 |
| H17 | 2.564 | -1.283 | -1.365 |
| H18 | 1.220 | -2.542 | 0.177 |
| H19 | -1.210 | -1.284 | -0.862 |
| H20 | -2.279 | -2.118 | 1.331 |
| H21 | -2.210 | 0.911 | -0.390 |
| H22 | -2.030 | 3.041 | 1.152 |
| H23 | -0.245 | 2.578 | 3.060 |

**CO[C@@H]1C[C@@H]1/C=C/[Si](C)(C)C**

186.7 kJ/mol higher:
| atom | x (Å) | y (Å) | z (Å) |
| --- | --- | --- | --- |
| C1 | -0.269 | -2.707 | 2.105 |
| O2 | 0.653 | -3.055 | 1.019 |
| C3 | -0.150 | -3.281 | -0.197 |
| C4 | 0.621 | -3.061 | -1.480 |
| C5 | -0.447 | -2.064 | -0.983 |
| C6 | 0.022 | -0.693 | -0.529 |
| C7 | -0.582 | 0.417 | -0.719 |
| Si8 | 0.043 | 2.154 | -0.216 |
| C9 | 0.259 | 3.221 | -1.624 |
| C10 | -1.321 | 2.806 | 0.939 |
| C11 | 1.547 | 1.882 | 0.775 |
| H12 | -0.651 | -1.714 | 1.908 |
| H13 | 0.431 | -2.650 | 2.917 |
| H14 | -0.881 | -3.375 | 2.257 |
| H15 | -0.873 | -4.026 | -0.202 |
| H16 | 1.578 | -2.729 | -1.386 |
| H17 | 0.347 | -3.692 | -2.252 |
| H18 | -1.425 | -2.019 | -1.462 |
| H19 | 0.913 | -0.683 | 0.006 |
| H20 | -1.579 | 0.403 | -1.303 |
| H21 | 1.012 | 2.873 | -2.354 |
| H22 | -0.712 | 3.360 | -2.166 |
| H23 | 0.578 | 4.256 | -1.263 |
| H24 | -0.948 | 3.846 | 1.260 |
| H25 | -1.430 | 2.215 | 1.843 |
| H26 | -2.212 | 2.913 | 0.465 |
| H27 | 1.478 | 1.250 | 1.646 |
| H28 | 2.354 | 1.405 | 0.095 |
| H29 | 2.017 | 2.777 | 1.081 |

Relaxed:
| atom | x (Å) | y (Å) | z (Å) |
| --- | --- | --- | --- |
| C1 | -0.215 | -2.719 | 2.079 |
| O2 | 0.603 | -3.112 | 0.992 |
| C3 | -0.141 | -3.256 | -0.170 |
| C4 | 0.582 | -3.057 | -1.445 |
| C5 | -0.451 | -2.028 | -1.004 |
| C6 | 0.017 | -0.708 | -0.553 |
| C7 | -0.630 | 0.449 | -0.766 |
| Si8 | -0.019 | 2.103 | -0.179 |
| C9 | 0.235 | 3.232 | -1.647 |
| C10 | -1.298 | 2.866 | 0.953 |
| C11 | 1.590 | 1.885 | 0.743 |
| H12 | -0.695 | -1.758 | 1.879 |
| H13 | 0.428 | -2.635 | 2.949 |
| H14 | -0.989 | -3.468 | 2.273 |
| H15 | -0.910 | -4.021 | -0.119 |
| H16 | 1.615 | -2.756 | -1.358 |
| H17 | 0.346 | -3.691 | -2.286 |
| H18 | -1.397 | -2.034 | -1.529 |
| H19 | 0.956 | -0.711 | -0.007 |
| H20 | -1.568 | 0.394 | -1.319 |
| H21 | 0.996 | 2.835 | -2.320 |
| H22 | -0.687 | 3.347 | -2.219 |
| H23 | 0.553 | 4.226 | -1.328 |
| H24 | -0.989 | 3.859 | 1.283 |
| H25 | -1.455 | 2.250 | 1.839 |
| H26 | -2.258 | 2.968 | 0.445 |
| H27 | 1.467 | 1.241 | 1.615 |
| H28 | 2.361 | 1.448 | 0.107 |
| H29 | 1.957 | 2.851 | 1.094 |